## Computed bonds broken and formed (gas phase, 298.15 K, bond dissociation enthalpies in kJ/mol, from a machine-learned potential, ±3 kJ/mol)

CC(C)(C)c1cccc(C(=O)NCC2CC2)c1 + hydrogen chloride (Cl) → chlorocyclopropane (ClC1CC1) + CNC(=O)c1cccc(C(C)(C)C)c1: ΔH 42 kJ/mol
  broken: C-C in CC(C)(C)c1cccc(C(=O)NCC2CC2)c1 385, Cl-H in hydrogen chloride (Cl) 431
  formed: C-Cl in chlorocyclopropane (ClC1CC1) 384, C-H in CNC(=O)c1cccc(C(C)(C)C)c1 390